## Tautomers (calculated, isolated molecules, 298.15 K, machine-learned potential, ±0.6 kcal/mol)

tautomer A: tautomer B; ΔH (A to B) (kcal/mol); ΔG (A to B) (kcal/mol); B at equilibrium (%)
CC(O)=NC1COC(N)C1: CC(=O)NC1COC(N)C1; -12.0; -13.4; >99
C=C(O)NC1COC(N)C1: CC(=O)NC1COC(N)C1; -25.2; -25.8; >99
CC(=O)OC1CC(N=C(C)O)CO1: CC(=O)NC1COC(OC(C)=O)C1; -13.3; -13.3; >99
C=C(O)OC1CC(N=C(C)O)CO1: CC(=O)NC1COC(OC(C)=O)C1; -38.0; -39.4; >99
C=C(O)NC1COC(OC(C)=O)C1: CC(=O)NC1COC(OC(C)=O)C1; -25.5; -26.5; >99
C=C(O)NC1COC(OC(=C)O)C1: CC(=O)NC1COC(OC(C)=O)C1; -49.6; -51.7; >99
CC(O)=NC1COC(OP(=O)(O)O)C1: CC(=O)NC1COC(OP(=O)(O)O)C1; -17.1; -16.3; >99
C=C(O)NC1COC(OP(=O)(O)O)C1: CC(=O)NC1COC(OP(=O)(O)O)C1; -28.7; -28.7; >99